Computed positions (Å), a molecule relaxed and distorted. Atoms in the order of the SMILES, hydrogens last

C=C(C)/C=C/C(=O)OCc1ccccc1

3.366 eV higher:
C1: at (-1.235, 3.671, 3.106)
C2: at (-1.068, 2.301, 3.124)
C3: at (-1.587, 1.345, 3.937)
C4: at (-0.236, 1.916, 1.896)
C5: at (0.133, 0.661, 1.694)
C6: at (0.981, 0.325, 0.536)
O7: at (1.404, 1.128, -0.283)
O8: at (1.146, -0.994, 0.438)
C9: at (1.898, -1.382, -0.690)
C10: at (1.152, -1.590, -1.912)
C11: at (0.901, -0.596, -2.855)
C12: at (0.127, -0.782, -3.890)
C13: at (-0.547, -2.019, -4.109)
C14: at (-0.504, -2.930, -3.153)
C15: at (0.333, -2.845, -2.057)
H16: at (-1.905, 4.049, 3.907)
H17: at (-0.950, 4.351, 2.471)
H18: at (-2.217, 0.566, 3.433)
H19: at (-2.049, 1.745, 4.635)
H20: at (-0.675, 0.746, 4.509)
H21: at (0.167, 2.763, 1.293)
H22: at (-0.148, -0.206, 2.305)
H23: at (2.439, -2.399, -0.409)
H24: at (2.741, -0.693, -0.849)
H25: at (1.437, 0.294, -2.673)
H26: at (0.049, 0.103, -4.726)
H27: at (-1.246, -2.165, -5.044)
H28: at (-1.011, -3.928, -3.272)
H29: at (0.416, -3.577, -1.356)

Relaxed:
C1: at (-1.308, 3.674, 3.184)
C2: at (-1.035, 2.368, 3.046)
C3: at (-1.560, 1.340, 4.003)
C4: at (-0.205, 1.932, 1.931)
C5: at (0.136, 0.660, 1.678)
C6: at (0.980, 0.342, 0.511)
O7: at (1.438, 1.145, -0.265)
O8: at (1.180, -0.987, 0.422)
C9: at (1.953, -1.426, -0.716)
C10: at (1.081, -1.620, -1.921)
C11: at (0.946, -0.611, -2.874)
C12: at (0.119, -0.796, -3.976)
C13: at (-0.583, -1.986, -4.131)
C14: at (-0.454, -2.996, -3.184)
C15: at (0.377, -2.812, -2.085)
H16: at (-1.921, 4.039, 3.996)
H17: at (-0.919, 4.400, 2.482)
H18: at (-2.178, 0.606, 3.484)
H19: at (-2.161, 1.808, 4.779)
H20: at (-0.742, 0.798, 4.478)
H21: at (0.164, 2.697, 1.257)
H22: at (-0.188, -0.167, 2.292)
H23: at (2.388, -2.369, -0.396)
H24: at (2.738, -0.700, -0.909)
H25: at (1.482, 0.318, -2.738)
H26: at (0.020, -0.010, -4.712)
H27: at (-1.226, -2.128, -4.988)
H28: at (-0.994, -3.924, -3.303)
H29: at (0.481, -3.598, -1.347)